Computed conformers (isolated molecules, atoms numbered as in the SMILES, hydrogens last, from a machine-learned potential, ±0.4 kJ/mol)

**C#C[C@]1(CO)C[C@H]2CN[C@H](S(N)(=O)=O)C[C@H]21**

conformer	shape	ΔE (kJ/mol)
1	C2-C3-C4-O5 63°; C3-C4-O5-H20 -60°; N9-C10-S11-N12 170°; C10-S11-N12-H28 -111°	0.0
2	C2-C3-C4-O5 -176°; C3-C4-O5-H20 12°; N9-C10-S11-N12 55°; C10-S11-N12-H28 105°; hydrogen bond O5-H···N9 1.98 Å	7.7
3	C2-C3-C4-O5 -56°; C3-C4-O5-H20 56°; N9-C10-S11-N12 -68°; C10-S11-N12-H28 -117°	8.8
4	C2-C3-C4-O5 62°; C3-C4-O5-H20 -56°; N9-C10-S11-N12 50°; C10-S11-N12-H28 -107°	12.3
5	C2-C3-C4-O5 -60°; C3-C4-O5-H20 57°; N9-C10-S11-N12 50°; C10-S11-N12-H28 127°	14.1

**C#C[C@]1(CO)C[C@@H]2CN[C@@H](S(N)(=O)=O)C[C@@H]21**

conformer	shape	ΔE (kJ/mol)
1	C2-C3-C4-O5 -60°; C3-C4-O5-H20 57°; N9-C10-S11-N12 -169°; C10-S11-N12-H28 -122°	0.0
2	C2-C3-C4-O5 -60°; C3-C4-O5-H20 60°; N9-C10-S11-N12 -65°; C10-S11-N12-H28 94°	0.7
3	C2-C3-C4-O5 61°; C3-C4-O5-H20 -60°; N9-C10-S11-N12 -169°; C10-S11-N12-H28 -122°	4.4
4	C2-C3-C4-O5 62°; C3-C4-O5-H20 -61°; N9-C10-S11-N12 -52°; C10-S11-N12-H28 -113°	6.3
5	C2-C3-C4-O5 62°; C3-C4-O5-H20 -61°; N9-C10-S11-N12 50°; C10-S11-N12-H28 125°	7.0

**NCC/C=C/c1cccc(C(F)(F)F)c1**

conformer	shape	ΔE (kJ/mol)
1	H16-N1-C2-C3 -62°; N1-C2-C3-C4 66°; C2-C3-C4-C5 -110°; C4-C5-C6-C7 176°; C9-C10-C11-F12 -42°	0.0
2	H16-N1-C2-C3 180°; N1-C2-C3-C4 66°; C2-C3-C4-C5 -112°; C4-C5-C6-C7 -165°; C9-C10-C11-F12 -24°	0.0
3	H16-N1-C2-C3 -62°; N1-C2-C3-C4 66°; C2-C3-C4-C5 -110°; C4-C5-C6-C7 -4°; C9-C10-C11-F12 -31°	0.7
4	H16-N1-C2-C3 -54°; N1-C2-C3-C4 64°; C2-C3-C4-C5 -110°; C4-C5-C6-C7 -14°; C9-C10-C11-F12 -161°	1.5
5	H16-N1-C2-C3 -171°; N1-C2-C3-C4 64°; C2-C3-C4-C5 126°; C4-C5-C6-C7 -170°; C9-C10-C11-F12 35°	2.8

**NCC/C=C\c1cccc(C(F)(F)F)c1**

conformer	shape	ΔE (kJ/mol)
1	H16-N1-C2-C3 174°; N1-C2-C3-C4 63°; C2-C3-C4-C5 -114°; C4-C5-C6-C7 -140°; C9-C10-C11-F12 -136°	0.0
2	H16-N1-C2-C3 177°; N1-C2-C3-C4 63°; C2-C3-C4-C5 -115°; C4-C5-C6-C7 41°; C9-C10-C11-F12 -179°	0.3
3	H16-N1-C2-C3 77°; N1-C2-C3-C4 75°; C2-C3-C4-C5 -118°; C4-C5-C6-C7 -133°; C9-C10-C11-F12 18°	4.6
4	H16-N1-C2-C3 -54°; N1-C2-C3-C4 64°; C2-C3-C4-C5 -122°; C4-C5-C6-C7 136°; C9-C10-C11-F12 11°	5.2
5	H16-N1-C2-C3 -55°; N1-C2-C3-C4 64°; C2-C3-C4-C5 -124°; C4-C5-C6-C7 -45°; C9-C10-C11-F12 -91°	6.0

**C=C[C@H](OC/C=C/c1ccc(F)cc1)C(F)(F)F**

conformer	shape	ΔE (kJ/mol)
1	C1-C2-C3-O4 -123°; C2-C3-O4-C5 71°; C3-O4-C5-C6 65°; O4-C5-C6-C7 -122°; C6-C7-C8-C9 -171°	0.0
2	C1-C2-C3-O4 7°; C2-C3-O4-C5 87°; C3-O4-C5-C6 69°; O4-C5-C6-C7 -121°; C6-C7-C8-C9 10°	2.0
3	C1-C2-C3-O4 -125°; C2-C3-O4-C5 138°; C3-O4-C5-C6 -68°; O4-C5-C6-C7 120°; C6-C7-C8-C9 -7°	3.1
4	C1-C2-C3-O4 -127°; C2-C3-O4-C5 143°; C3-O4-C5-C6 -77°; O4-C5-C6-C7 -9°; C6-C7-C8-C9 -6°	4.5
5	C1-C2-C3-O4 10°; C2-C3-O4-C5 82°; C3-O4-C5-C6 81°; O4-C5-C6-C7 12°; C6-C7-C8-C9 -178°	4.6

**C=C[C@H](CN)CCCO**

conformer	shape	ΔE (kJ/mol)
1	C1-C2-C3-C4 -114°; C2-C3-C4-N5 175°; C3-C4-N5-H16 -70°; C2-C3-C6-C7 -64°; C3-C6-C7-C8 -174°	0.0
2	C1-C2-C3-C4 -100°; C2-C3-C4-N5 62°; C3-C4-N5-H16 -55°; C2-C3-C6-C7 -72°; C3-C6-C7-C8 70°	0.8
3	C1-C2-C3-C4 -111°; C2-C3-C4-N5 -60°; C3-C4-N5-H16 -167°; C2-C3-C6-C7 -65°; C3-C6-C7-C8 177°	0.9
4	C1-C2-C3-C4 5°; C2-C3-C4-N5 -180°; C3-C4-N5-H16 -64°; C2-C3-C6-C7 71°; C3-C6-C7-C8 -171°	2.9
5	C1-C2-C3-C4 -116°; C2-C3-C4-N5 68°; C3-C4-N5-H16 -58°; C2-C3-C6-C7 64°; C3-C6-C7-C8 -179°	3.0